A relaxed molecule: calculated positions (pm); atoms in the order of the SMILES, hydrogens last

C1: at (164.6, 185.5, 5.4)
C2: at (101.2, 130.0, -98.3)
C3: at (95.4, -15.9, -120.5)
C4: at (44.3, -114.7, -45.8)
C5: at (-31.2, -116.1, 85.2)
C6: at (66.8, -150.1, 198.0)
C7: at (-104.7, 13.5, 118.3)
C8: at (-135.2, -228.3, 75.6)
C9: at (39.3, 214.3, -207.2)
N10: at (-105.6, 199.9, -221.6)
H11: at (171.2, 293.0, 15.4)
H12: at (211.9, 124.9, 81.5)
H13: at (140.0, -46.4, -214.8)
H14: at (59.2, -214.5, -86.3)
H15: at (13.0, -163.1, 292.0)
H16: at (140.2, -70.6, 211.0)
H17: at (120.6, -242.6, 176.4)
H18: at (-36.6, 95.9, 137.2)
H19: at (-171.1, 42.2, 36.7)
H20: at (-165.6, -1.8, 207.6)
H21: at (-207.1, -207.8, -3.8)
H22: at (-189.8, -237.6, 169.5)
H23: at (-87.6, -324.1, 54.3)
H24: at (84.5, 187.9, -303.0)
H25: at (61.7, 319.4, -189.0)
H26: at (-128.6, 102.9, -239.3)
H27: at (-150.5, 224.0, -134.1)

Bonds of each atom but hydrogen, with their lengths:
C1: C2 133.6, H11 108.2, H12 108.2
C2: C1 133.6, C3 147.7, C9 151.0
C3: C2 147.7, C4 134.0, H13 108.7
C4: C3 134.0, C5 151.2, H14 108.7
C5: C4 151.2, C6 153.2, C7 152.6, C8 153.3
C6: C5 153.2, H15 109.1, H16 109.0, H17 109.2
C7: C5 152.6, H18 108.6, H19 109.0, H20 109.2
C8: C5 153.3, H21 109.1, H22 109.0, H23 109.1
C9: C2 151.0, N10 146.3, H24 109.2, H25 109.0
N10: C9 146.3, H26 101.2, H27 101.3

Double bonds: C1=C2, C3=C4

C3=C4 Z: C2 and C5 on the same side

SMILES: C=C(/C=C\C(C)(C)C)CN